**Conformers (computed, gas phase, atoms numbered as in the SMILES, hydrogens last, from a machine-learned potential, ±0.4 kJ/mol)**

O=C1N[C@H](c2cccs2)[C@@H]1c1cccs1

conformer,shape,relative energy (kJ/mol)
1,N3-C4-C5-C6 147°; C4-C10-C11-C12 -109°,0.0
2,N3-C4-C5-C6 -33°; C4-C10-C11-C12 -104°,1.6
3,N3-C4-C5-C6 -25°; C4-C10-C11-C12 81°,5.8

O=C1N[C@H](c2ccncc2)[C@H]1c1cccs1

conformer,shape,relative energy (kJ/mol)
1,N3-C4-C5-C6 -21°; C4-C11-C12-C13 105°,0.0
2,N3-C4-C5-C6 -27°; C4-C11-C12-C13 -120°,2.8
3,N3-C4-C5-C6 164°; C4-C11-C12-C13 -115°,2.8

O=C1NC[C@H]1C(F)F

conformer,shape,relative energy (kJ/mol)
1,C4-C5-C6-F7 43°,0.0
2,C4-C5-C6-F7 -68°,5.9
3,C4-C5-C6-F7 170°,9.4

O=C1NC[C@H]1CO

conformer,shape,relative energy (kJ/mol)
1,C4-C5-C6-O7 50°; C5-C6-O7-H14 73°,0.0
2,C4-C5-C6-O7 164°; C5-C6-O7-H14 -51°,0.9
3,C4-C5-C6-O7 42°; C5-C6-O7-H14 159°,6.6
4,C4-C5-C6-O7 -73°; C5-C6-O7-H14 -179°,6.8
5,C4-C5-C6-O7 -70°; C5-C6-O7-H14 -71°,8.1

O=C1NC[C@H]1Oc1ccccc1

conformer,shape,relative energy (kJ/mol)
1,C4-C5-O6-C7 -175°; C5-O6-C7-C8 159°,0.0
2,C4-C5-O6-C7 -79°; C5-O6-C7-C8 -175°,3.7
3,C4-C5-O6-C7 51°; C5-O6-C7-C8 -109°,7.9

O=C1NC[C@H]1c1ccccc1

conformer,shape,relative energy (kJ/mol)
1,C4-C5-C6-C7 -47°,0.0
2,C4-C5-C6-C7 53°,0.2